**Enthalpies of homolysis, computed (isolated molecules, 298.15 K, machine-learned potential, ±0.02 eV)**

CC#Cc1ccc(C2CCC2)cc1

| bond | radicals formed | enthalpy of homolysis (eV) |
| --- | --- | --- |
| C-H | CC#Cc1ccc([C]2CCC2)cc1 + hydrogen atom, [H] | 3.687 |
| C-H | [CH2]C#Cc1ccc(C2CCC2)cc1 + hydrogen atom, [H] | 3.820 |
| C-H | CC#Cc1ccc(C2C[CH]C2)cc1 + hydrogen atom, [H] | 4.343 |
| C-H | CC#Cc1ccc(C2[CH]CC2)cc1 + hydrogen atom, [H] | 4.347 |
| C-C | CC#Cc1cc[c]cc1 + [CH]1CCC1 | 4.516 |
| C-H | CC#Cc1c[c]c(C2CCC2)cc1 + hydrogen atom, [H] | 4.859 |
| C-H | CC#Cc1[c]cc(C2CCC2)cc1 + hydrogen atom, [H] | 4.922 |
| C-C | methyl radical, [CH3] + [C]#Cc1ccc(C2CCC2)cc1 | 5.302 |
| C-C | [C]#CC + [c]1ccc(C2CCC2)cc1 | 6.064 |

CCCC(=O)C(O)[Si](C)(C)C

| bond | radicals formed | enthalpy of homolysis (eV) |
| --- | --- | --- |
| C-Si | CCCC(=O)[CH]O + C[Si](C)C | 3.090 |
| C-H | CCCC(=O)[C](O)[Si](C)(C)C + hydrogen atom, [H] | 3.449 |
| C-C | CCC[C]=O + C[Si](C)(C)[CH]O | 3.464 |
| C-C | ethyl radical, [CH2]C + [CH2]C(=O)C(O)[Si](C)(C)C | 3.629 |
| C-C | [CH2]CC + C[Si](C)(C)C(O)[C]=O | 3.739 |
| C-O | CCCC(=O)[CH][Si](C)(C)C + hydroxyl radical, [OH] | 3.784 |
| C-C | methyl radical, [CH3] + [CH2]CC(=O)C(O)[Si](C)(C)C | 3.897 |
| C-H | CC[CH]C(=O)C(O)[Si](C)(C)C + hydrogen atom, [H] | 3.978 |
| C-Si | CCCC(=O)C(O)[Si](C)C + methyl radical, [CH3] | 4.017 |
| O-H | CCCC(=O)C([O])[Si](C)(C)C + hydrogen atom, [H] | 4.172 |
| C-H | C[CH]CC(=O)C(O)[Si](C)(C)C + hydrogen atom, [H] | 4.279 |
| C-H | [CH2][Si](C)(C)C(O)C(=O)CCC + hydrogen atom, [H] | 4.368 |
| C-H | [CH2]CCC(=O)C(O)[Si](C)(C)C + hydrogen atom, [H] | 4.404 |